Calculated vibrations of C=Cc1ccc(Cl)nc1, C7H6ClN (isolated molecules, harmonic)

Vibrational wavenumbers, cm⁻¹: 40, 118, 190, 294, 326, 366, 414, 474, 508, 640, 650, 668, 765, 822, 850, 928, 950, 988, 1017, 1039, 1050, 1130, 1170, 1236, 1276, 1313, 1336, 1395, 1465, 1504, 1601, 1631, 1683, 3156, 3162, 3170, 3197, 3224, 3250
Zero-point energy: 70.0 kcal/mol
Entropy at 298.15 K (vibrations below 60 cm^-1 counted as 60): 370.4 J/(mol K)
Rotational constants (GHz): 5.277, 0.711, 0.627